A molecule relaxed and distorted, computed positions (Å). Atoms in the order of the SMILES, hydrogens last

# FC(F)[C@H]1C=C1[C@H]1CO1

Relaxed:
{"atoms": ["F", "C", "F", "C", "C", "C", "C", "C", "O", "H", "H", "H", "H", "H", "H"],
 "positions": [[-0.428, -2.342, 0.108], [0.168, -1.716, -0.951], [0.911, -2.664, -1.583], [1.034, -0.595, -0.48], [1.144, 0.654, -1.314], [0.426, 0.753, -0.24], [-0.385, 1.503, 0.706], [-1.359, 0.797, 1.546], [-0.115, 1.231, 2.085], [-0.618, -1.389, -1.631], [1.871, -0.925, 0.129], [1.587, 1.087, -2.19], [-0.548, 2.549, 0.478], [-2.226, 1.338, 1.901], [-1.459, -0.276, 1.437]]}

0.187 eV higher:
{"atoms": ["F", "C", "F", "C", "C", "C", "C", "C", "O", "H", "H", "H", "H", "H", "H"],
 "positions": [[-0.419, -2.34, 0.097], [0.139, -1.707, -0.948], [0.913, -2.622, -1.609], [1.024, -0.567, -0.47], [1.124, 0.641, -1.332], [0.408, 0.779, -0.225], [-0.4, 1.526, 0.705], [-1.398, 0.796, 1.553], [-0.108, 1.226, 2.051], [-0.62, -1.396, -1.614], [1.856, -0.954, 0.108], [1.603, 1.103, -2.193], [-0.564, 2.573, 0.498], [-2.228, 1.314, 1.887], [-1.485, -0.253, 1.411]]}